## Computed reaction energies (gas phase, 298.15 K, ±0.03 eV)

reaction	reaction enthalpy (eV)
O=CC1CC(=O)OC1=O + [H][H] (hydrogen) → O=C1CC(CO)C(=O)O1	-0.875
O=CC1CC(=O)OC1=O + O (water) → O=C1CC(C(O)O)C(=O)O1	-0.387
O=CC1CC(=O)OC1=O + ClCl (chlorine) → O=CC1(Cl)CC(=O)OC1=O + Cl (hydrogen chloride)	-1.027
O=CC1CC(=O)OC1=O + C#N (hydrogen cyanide) → N#CC(O)C1CC(=O)OC1=O	-0.602
CN(C)c1c[nH]nn1 + ClCl (chlorine) → CN(CCl)c1c[nH]nn1 + Cl (hydrogen chloride)	-1.443
CN(C)c1c[nH]nn1 + ClCl (chlorine) → CN(C)c1nn[nH]c1Cl + Cl (hydrogen chloride)	-1.017
CN(C)c1c[nH]nn1 + O[N+](=O)[O-] (nitric acid) → CN(C)c1nn[nH]c1[N+](=O)[O-] + O (water)	-1.059
C=CC(N)C(=O)NCF + O (water) → CC(O)C(N)C(=O)NCF	-0.614
C=CC(N)C(=O)NCF + C=CC=C (1,3-butadiene) → NC(C(=O)NCF)C1CC=CCC1	-1.751
C=CC(N)C(=O)NCF + C (methane) → C=CCN + CC(=O)NCF	0.277
C=CC(N)C(=O)NCF + Br (hydrogen bromide) → CC(Br)C(N)C(=O)NCF	-0.871
COC(=O)C(C)CC#N + C (methane) → C#N (hydrogen cyanide) + CCC(C)C(=O)OC	0.416
COC(=O)C(C)CC#N + ClCl (chlorine) → COC(=O)C(CCl)CC#N + Cl (hydrogen chloride)	-1.154
COC(=O)C(C)CC#N + O (water) → COC(=O)C(C)CC(N)=O	-0.801
COC(=O)C(C)CC#N + O (water) → CC(CC#N)C(=O)O + CO (methanol)	0.226
CCCNC(=O)NCO → CCCNC(=O)NC=O + [H][H] (hydrogen)	0.215
CCCNC(=O)NCO + O (water) → CCCNC(=O)O + NCO	0.170
CCCNC(=O)NCO + C (methane) → CC (ethane) + CCNC(=O)NCO	0.100
CCCNC(=O)NCO + ClCl (chlorine) → CCCNC(=O)NC(O)Cl + Cl (hydrogen chloride)	-1.276
C#CC(C)CCN(C)C + [H][H] (hydrogen) → C=CC(C)CCN(C)C	-1.771
C#CC(C)CCN(C)C + C (methane) → C#CCC (ethylacetylene) + CCCN(C)C	0.171
C#CC(C)CCN(C)C + C (methane) → C#CC(C)C (isopropylacetylene) + CCN(C)C	0.116
C#CC(C)CCN(C)C + ClCl (chlorine) → C#CC(C)C(Cl)CN(C)C + Cl (hydrogen chloride)	-1.275
NC(=O)CC=CCS + Cl (hydrogen chloride) → NC(=O)CC(Cl)CCS	-0.684
NC(=O)CC=CCS + ClCl (chlorine) → NC(=O)C(Cl)C=CCS + Cl (hydrogen chloride)	-1.227
NC(=O)CC=CCS + C (methane) → CC=CCC(N)=O + CS (methanethiol)	0.136
NC(=O)CC=CCS + Br (hydrogen bromide) → NC(=O)CC(Br)CCS	-0.741
N#CN1CCN(O)CC1 + O (water) → NC(=O)N1CCN(O)CC1	-1.279
N#CN1CCN(O)CC1 + ClCl (chlorine) → N#CN1CCN(O)CC1Cl + Cl (hydrogen chloride)	-1.297
N#CN1CCN(O)CC1 + ClCl (chlorine) → N#CN1CCN(O)C(Cl)C1 + Cl (hydrogen chloride)	-1.358